## Calculated heats of reaction (isolated molecules, 298.15 K, ±0.03 eV)

reaction: type, reaction enthalpy (eV)
CN(C)c1cscc1Cc1ccccc1 + ClCl -> CN(C)c1cscc1C(Cl)c1ccccc1 + Cl: chlorination of a saturated carbon, -1.224
CN(C)c1cscc1Cc1ccccc1 + C -> Cc1ccccc1 + Cc1cscc1N(C)C: exchange of groups with methane, 0.126
CN(C)c1cscc1Cc1ccccc1 + ClCl -> CN(C)c1cscc1Cc1ccc(Cl)cc1 + Cl: chlorination of the aromatic ring, -1.279
CN(C)c1cscc1Cc1ccccc1 + ClCl -> CN(C)c1cscc1Cc1ccccc1Cl + Cl: chlorination of the aromatic ring, -1.288
CN(C)c1cscc1Cc1ccccc1 + O[N+](=O)[O-] -> CN(C)c1cscc1Cc1ccccc1[N+](=O)[O-] + O: nitration of the aromatic ring with nitric acid, -1.301
CN(C)c1cscc1Cc1ccccc1 + O[N+](=O)[O-] -> CN(C)c1cscc1Cc1cccc([N+](=O)[O-])c1 + O: nitration of the aromatic ring with nitric acid, -1.338
CN(C)c1cscc1Cc1ccccc1 + ClCl -> CN(CCl)c1cscc1Cc1ccccc1 + Cl: chlorination of a saturated carbon, -1.481
CN1CCOC(C(=O)O)C1 + C -> CC1CN(C)CCO1 + O=CO: exchange of groups with methane, 0.255
CN1CCOC(C(=O)O)C1 + CO -> COC(=O)C1CN(C)CCO1 + O: esterification with methanol, -0.155
CN1CCOC(C(=O)O)C1 + ClCl -> CN1CCOC(C(=O)O)C1Cl + Cl: chlorination of a saturated carbon, -1.447
CN1CCOC(C(=O)O)C1 + ClCl -> CN1CC(Cl)OC(C(=O)O)C1 + Cl: chlorination of a saturated carbon, -1.294
CN1CCOC(C(=O)O)C1 -> CN1CCOCC1 + O=C=O: loss of carbon dioxide, -0.256
CN1CCOC(C(=O)O)C1 + CN -> CNC(=O)C1CN(C)CCO1 + O: condensation of the acid with methylamine, -0.274
O=C(O)c1coc(C(=O)O)n1 + CN -> CNC(=O)c1coc(C(=O)O)n1 + O: condensation of the acid with methylamine, -0.481
O=C(O)c1coc(C(=O)O)n1 -> O=C(O)c1ncco1 + O=C=O: loss of carbon dioxide, -0.323
O=C(O)c1coc(C(=O)O)n1 + CO -> COC(=O)c1nc(C(=O)O)co1 + O: esterification with methanol, -0.233
O=C(O)c1coc(C(=O)O)n1 + ClCl -> O=C(O)c1nc(C(=O)O)c(Cl)o1 + Cl: chlorination of the aromatic ring, -1.030
O=C(O)c1coc(C(=O)O)n1 + C -> Cc1coc(C(=O)O)n1 + O=CO: exchange of groups with methane, 0.177
O=C(O)c1coc(C(=O)O)n1 -> O=C(O)c1cocn1 + O=C=O: loss of carbon dioxide, -0.446
O=C(O)c1coc(C(=O)O)n1 + O[N+](=O)[O-] -> O=C(O)c1nc(C(=O)O)c([N+](=O)[O-])o1 + O: nitration of the aromatic ring with nitric acid, -0.563
O=C(O)c1coc(C(=O)O)n1 + CN -> CNC(=O)c1nc(C(=O)O)co1 + O: condensation of the acid with methylamine, -0.515